## Calculated acidities of N#CC1CCCCC1=O (gas phase, 298.15 K, ±0.5 kcal/mol)

| ion formed | atom | deprotonation enthalpy (kcal/mol) |
| --- | --- | --- |
| N#C[C-]1CCCCC1=O | C | 341.2 |
| N#CC1CCC[CH-]C1=O | C | 355.9 |